Electron affinities of radicals, computed (gas phase, 298.15 K, from a machine-learned potential, ±0.03 eV)

radical                           anion                              electron affinity (eV)
COS(=O)(=O)c1cccc([CH]C(=O)O)c1   COS(=O)(=O)c1cccc([CH-]C(=O)O)c1   2.611
COS(=O)(=O)c1cccc(CC([O])=O)c1    COS(=O)(=O)c1cccc(CC(=O)[O-])c1    4.093
COS(=O)(=O)c1cccc([CH]C(C)=O)c1   COS(=O)(=O)c1cccc([CH-]C(C)=O)c1   2.529
[CH2]C(=O)Cc1cccc(S(=O)(=O)OC)c1  [CH2-]C(=O)Cc1cccc(S(=O)(=O)OC)c1  2.374
[CH2]C(=O)Oc1cccc(S(=O)(=O)OC)c1  [CH2-]C(=O)Oc1cccc(S(=O)(=O)OC)c1  2.661
[CH2]S(=O)c1cccc(S(=O)(=O)OC)c1   [CH2-]S(=O)c1cccc(S(=O)(=O)OC)c1   2.394
COS(=O)(=O)c1cccc([S])c1          COS(=O)(=O)c1cccc([S-])c1          2.961
[CH2]S(=O)COS(=O)(=O)c1ccccc1     [CH2-]S(=O)COS(=O)(=O)c1ccccc1     2.412
CS(=O)[CH]OS(=O)(=O)c1ccccc1      CS(=O)[CH-]OS(=O)(=O)c1ccccc1      2.346